# Computed proton affinities (gas phase, 298.15 K, ±0.5 kcal/mol)

## OCC1CCCCc2ncnnc21

ion formed,atom,proton affinity (kcal/mol)
OCC1CCCCc2ncn[nH+]c21,N,222.8
OCC1CCCCc2nc[nH+]nc21,N,218.9
OCC1CCCCc2[nH+]cnnc21,N,210.5

## OCC1CCCN1

ion formed,atom,proton affinity (kcal/mol)
OCC1CCC[NH2+]1,N,230.6

## OCC1CCCNC1

ion formed,atom,proton affinity (kcal/mol)
OCC1CCC[NH2+]C1,N,232.7

## OCC1CCCNCC1

ion formed,atom,proton affinity (kcal/mol)
OCC1CCC[NH2+]CC1,N,238.0

## OCC1CCCOC1

ion formed,atom,proton affinity (kcal/mol)
OCC1CCC[OH+]C1,O,211.1

## OCC1CCCS1

ion formed,atom,proton affinity (kcal/mol)
OCC1CCC[SH+]1,S,207.0

## OCC1CCCSC1CSc1cccc2ccc3ccccc3c12

ion formed,atom,proton affinity (kcal/mol)
[OH2+]CC1CCCSC1CSc1cccc2ccc3ccccc3c12,O,219.3
OCC1CCC[SH+]C1CSc1cccc2ccc3ccccc3c12,S,217.0
OCC1CCCSC1C[SH+]c1cccc2ccc3ccccc3c12,S,211.1

## OCC1CCOC(Br)C1

ion formed,atom,proton affinity (kcal/mol)
OCC1CC[OH+]C(Br)C1,O,201.5